**Geometry and vibrations, calculated (gas phase, Å, at the energy minimum)**

**NC(=O)c1cccc(-c2ccncc2)c1, C12H10N2O**

25
NC(=O)c1cccc(-c2ccncc2)c1 C12H10N2O
H -1.4623 1.2740 1.7548
C 0.5464 -0.7187 -0.1003
C 1.0859 -1.5039 0.9144
C 2.0648 -2.5624 0.5104
N 2.8575 -3.0596 1.5039
H -0.5346 -0.1300 3.5533
C -1.7041 3.2355 -1.7537
C -1.1795 2.4918 -0.7050
H -1.9035 4.2913 -1.6226
C -1.2082 0.6032 -2.1501
H -1.9672 1.0305 -4.1105
N -1.9847 2.7318 -2.9579
C -0.2173 -0.2856 2.5322
H -0.9565 2.9732 0.2368
O 2.1298 -2.9707 -0.6333
H 3.0016 -2.5344 2.3450
H 3.5931 -3.6770 1.2097
C -0.9199 1.1349 -0.8939
H 1.0743 -1.9171 3.0313
H -1.0466 -0.4450 -2.3584
C -1.7326 1.4320 -3.1332
C -0.3621 0.2975 0.1882
C -0.7383 0.5063 1.5182
H 0.8661 -0.9083 -1.1152
C 0.6980 -1.2890 2.2358

Vibrational wavenumbers, cm⁻¹: 48, 51, 81, 104, 159, 196, 275, 285, 351, 371, 387, 402, 420, 473, 539, 545, 591, 620, 626, 677, 707, 719, 750, 766, 819, 840, 854, 887, 938, 950, 983, 999, 1005, 1008, 1017, 1067, 1092, 1096, 1109, 1122, 1148, 1192, 1243, 1248, 1299, 1316, 1345, 1358, 1381, 1438, 1470, 1514, 1539, 1599, 1626, 1634, 1646, 1658, 1759, 3173, 3176, 3184, 3191, 3198, 3200, 3205, 3207, 3601, 3734
Zero-point energy: 123.2 kcal/mol
Entropy at 298.15 K (vibrations below 60 cm^-1 counted as 60): 458.9 J/(mol K)
Rotational constants (GHz): 1.417, 0.321, 0.269

**CCCOC(=S)CC(F)(F)F, C6H9F3OS**

20
CCCOC(=S)CC(F)(F)F C6H9F3OS
H 0.5352 1.0247 -1.6742
H -2.0718 -0.5711 -1.7454
F 1.0897 -1.3149 1.6565
H -0.6338 -2.4604 -2.5259
C -1.0613 -0.3794 -2.1089
C 0.0759 1.3179 0.8820
C 1.1769 -0.2714 2.4863
H -0.8733 0.2100 2.4477
H -1.1509 -0.0905 -3.1576
F 1.1235 -0.7501 3.7349
H -0.0998 -1.9211 -0.9341
C 0.0658 0.7319 2.2714
C -0.4879 0.8037 -1.3678
H -1.0821 1.7088 -1.4901
S 0.6838 2.7833 0.5223
H 0.1972 1.5215 3.0039
H 0.8005 -1.4482 -2.3722
F 2.3828 0.2718 2.3171
C -0.1998 -1.6271 -1.9771
O -0.4706 0.4605 0.0312

Vibrational wavenumbers, cm⁻¹: 17, 52, 58, 78, 131, 165, 211, 233, 275, 311, 325, 396, 458, 516, 541, 550, 615, 700, 759, 826, 858, 901, 914, 932, 1002, 1081, 1117, 1133, 1178, 1180, 1241, 1277, 1297, 1300, 1314, 1348, 1384, 1395, 1418, 1429, 1468, 1488, 1503, 1513, 1518, 3044, 3047, 3054, 3088, 3092, 3109, 3120, 3134, 3168
Zero-point energy: 94.7 kcal/mol
Entropy at 298.15 K (vibrations below 60 cm^-1 counted as 60): 458.0 J/(mol K)
Rotational constants (GHz): 1.186, 0.648, 0.472

**O=C[C@@H](Cl)C[SiH3], C3H7ClOSi**

13
O=C[C@@H](Cl)C[SiH3] C3H7ClOSi
C -0.2793 -0.8925 -0.2343
H -0.4165 2.4687 -1.2221
Cl -1.6608 -0.5309 -1.3173
H 0.5079 -1.3178 -0.8510
C -0.7525 -1.9365 0.7514
Si 0.7333 1.7646 -0.6324
H -0.6134 0.7139 1.1558
H 1.5810 1.2076 -1.7048
H 1.0268 0.0794 1.1312
H 1.5227 2.7164 0.1723
H -1.7168 -1.7114 1.2395
C 0.1823 0.3600 0.4951
O -0.1147 -2.9215 1.0167

Vibrational wavenumbers, cm⁻¹: 60, 74, 129, 156, 279, 310, 342, 467, 530, 628, 727, 746, 872, 943, 960, 969, 973, 1062, 1088, 1166, 1220, 1262, 1338, 1404, 1448, 1786, 2254, 2260, 2280, 2949, 3028, 3080, 3123
Zero-point energy: 57.1 kcal/mol
Entropy at 298.15 K (vibrations below 60 cm^-1 counted as 60): 377.9 J/(mol K)
Rotational constants (GHz): 3.193, 1.399, 1.032